## Calculated geometry and vibrations of NC(=O)[C@@]1(NO)OCCC[C@@H]1Cc1ccc(OC(F)(F)F)nn1, C12H15F3N4O4 (gas phase, Å, at the energy minimum)

Harmonic vibrations (cm^-1): 12, 21, 32, 48, 52, 76, 89, 101, 109, 149, 166, 173, 187, 260, 282, 302, 310, 345, 353, 359, 366, 393, 404, 417, 422, 440, 454, 482, 512, 532, 546, 572, 580, 618, 629, 637, 645, 664, 717, 735, 770, 786, 822, 826, 846, 852, 865, 894, 918, 939, 949, 992, 995, 1001, 1054, 1058, 1074, 1092, 1106, 1115, 1119, 1129, 1157, 1185, 1198, 1210, 1241, 1258, 1261, 1262, 1274, 1279, 1310, 1320, 1322, 1354, 1373, 1378, 1386, 1390, 1401, 1405, 1419, 1484, 1485, 1494, 1495, 1514, 1525, 1605, 1608, 1641, 1767, 3007, 3012, 3026, 3041, 3078, 3091, 3095, 3115, 3133, 3194, 3223, 3530, 3594, 3731, 3804
Zero-point energy: 7.877 eV
Entropy at 298.15 K (vibrations below 60 cm^-1 counted as 60): 628.4 J/(mol K)
Rotational constants (GHz): 0.637, 0.102, 0.097

38
NC(=O)[C@@]1(NO)OCCC[C@@H]1Cc1ccc(OC(F)(F)F)nn1
F -5.372 -4.848 0.861
O 3.838 2.031 -1.250
H 3.214 1.801 1.782
C 1.234 1.204 2.407
F -3.719 -4.151 2.038
N 0.436 3.505 -1.423
H 2.005 -0.510 1.349
C 1.130 2.375 -1.679
N 2.919 1.036 -0.796
O 1.788 2.681 0.567
C -2.965 -2.642 -0.253
C -3.101 -1.528 -1.087
C 0.685 0.578 0.037
C 2.205 2.223 1.848
C 0.538 -0.568 -0.976
C 1.679 1.665 -0.427
H 0.573 -0.171 -1.989
O 1.253 1.897 -2.791
H 1.366 -1.265 -0.863
H 3.862 1.857 -2.196
C -4.119 -4.426 0.807
O -4.130 -3.324 0.003
H -1.939 0.035 -1.979
H -0.276 1.097 0.129
C 1.071 0.056 1.422
H 3.366 0.640 0.022
H 1.597 0.843 3.371
C -0.751 -1.303 -0.764
N -0.714 -2.376 0.015
H 0.566 3.950 -0.532
H -4.065 -1.258 -1.491
H 0.142 4.046 -2.216
F -3.372 -5.402 0.321
H 2.263 3.115 2.466
C -1.948 -0.839 -1.343
N -1.844 -3.055 0.275
H 0.318 -0.655 1.760
H 0.270 1.688 2.577